Computed dissociation curves (gas phase, molecules kept rigid in the shapes that they have in contact, zero with the same shapes far apart, ±0.1 kcal/mol)

C[SiH2]C and CSC (dimethyl sulfide), Si···S

distance (Å),interaction energy (kcal/mol)
3.50,-1.7
3.70,-2.9
3.90,-3.1
4.10,-3.0
4.30,-2.6
4.60,-2.1
4.90,-1.5
5.40,-0.9
5.90,-0.6
6.90,-0.2
7.90,-0.1
9.90,0.0

NC=O (formamide) and N#Cc1ccccc1 (benzonitrile), H···N

distance (Å),interaction energy (kcal/mol)
1.70,-4.1
1.90,-7.9
2.10,-8.7
2.30,-8.2
2.50,-7.3
2.80,-5.8
3.10,-4.4
3.60,-2.9
4.10,-2.0
5.10,-1.0
6.10,-0.6
8.10,-0.3

CSC (dimethyl sulfide) and O=c1cccc[nH]1 (2-pyridone), S···H

distance (Å),interaction energy (kcal/mol)
1.94,-4.9
2.14,-8.9
2.34,-9.9
2.54,-9.4
2.74,-8.3
3.04,-6.4
3.34,-4.8
3.84,-3.0
4.34,-1.9
5.34,-0.9
6.34,-0.4
8.34,-0.2

S (hydrogen sulfide) and CC#N (acetonitrile), S···C

distance (Å),interaction energy (kcal/mol)
3.22,-1.5
3.42,-2.7
3.62,-3.0
3.82,-2.8
4.02,-2.5
4.32,-2.0
4.62,-1.5
5.12,-1.0
5.62,-0.7
6.62,-0.3
7.62,-0.2
9.62,-0.1

C=CCCO and Oc1ccccc1 (phenol), O···H

distance (Å),interaction energy (kcal/mol)
1.42,-2.8
1.62,-7.8
1.82,-8.9
2.02,-8.3
2.22,-7.2
2.52,-5.5
2.82,-4.1
3.32,-2.5
3.82,-1.5
4.82,-0.7
5.82,-0.3
7.82,-0.1

CC(=O)O (acetic acid) and [SiH4], O···Si

distance (Å),interaction energy (kcal/mol)
2.73,-1.1
2.93,-2.5
3.13,-2.8
3.33,-2.6
3.53,-2.2
3.83,-1.6
4.13,-1.1
4.63,-0.6
5.13,-0.3
6.13,-0.1
7.13,0.0
9.13,0.0